# Computed vibrations (isolated molecules, harmonic)

## C=C[C@H](Br)O/C=C\C(N)=O, C6H8BrNO2

Harmonic vibrations (cm^-1): 22, 49, 80, 100, 105, 228, 242, 294, 328, 339, 367, 411, 524, 544, 602, 614, 724, 730, 743, 826, 882, 951, 962, 990, 1010, 1024, 1094, 1141, 1163, 1236, 1273, 1321, 1361, 1394, 1450, 1457, 1624, 1690, 1697, 1753, 3083, 3165, 3176, 3197, 3229, 3261, 3598, 3738
Zero-point energy: 357.6 kJ/mol
Entropy at 298.15 K (vibrations below 60 cm^-1 counted as 60): 445.7 J/(mol K)
Rotational constants (GHz): 1.462, 0.490, 0.413

## C=C[C@H](S/C=C\B(O)O)c1cccs1, C9H11BO2S2

Harmonic vibrations (cm^-1): 19, 29, 32, 60, 71, 82, 140, 163, 185, 246, 284, 294, 331, 361, 387, 432, 522, 567, 581, 592, 616, 646, 658, 663, 689, 710, 718, 764, 766, 810, 836, 851, 874, 914, 946, 951, 991, 1009, 1036, 1060, 1084, 1100, 1144, 1184, 1193, 1213, 1242, 1305, 1312, 1322, 1396, 1411, 1432, 1459, 1481, 1575, 1625, 1688, 3061, 3133, 3147, 3153, 3163, 3206, 3225, 3244, 3256, 3747, 3855
Zero-point energy: 491.9 kJ/mol
Entropy at 298.15 K (vibrations below 60 cm^-1 counted as 60): 518.5 J/(mol K)
Rotational constants (GHz): 0.706, 0.403, 0.311

## Nc1ccc(CO[SiH3])cc1, C7H11NOSi

Harmonic vibrations (cm^-1): 37, 42, 97, 151, 159, 261, 289, 297, 390, 403, 416, 489, 568, 613, 651, 721, 726, 748, 772, 795, 830, 849, 860, 953, 962, 973, 978, 990, 999, 1034, 1098, 1112, 1144, 1197, 1249, 1271, 1309, 1348, 1358, 1402, 1474, 1516, 1561, 1634, 1658, 1676, 2228, 2250, 2281, 3032, 3098, 3170, 3170, 3185, 3187, 3570, 3674
Zero-point energy: 436.1 kJ/mol
Entropy at 298.15 K (vibrations below 60 cm^-1 counted as 60): 423.5 J/(mol K)
Rotational constants (GHz): 2.503, 0.611, 0.594